Reaction energies (computed, gas phase, 298.15 K, from a machine-learned potential, ±3 kJ/mol):

{"reaction": "CC(=O)OCOCC#N + chlorine (ClCl) = N#CCOCOC(=O)CCl + hydrogen chloride (Cl)", "type": "chlorination of a saturated carbon", "delta_h_kj_per_mol": -92.7, "gibbs_energy_of_reaction_kj_per_mol": -90.0}
{"reaction": "CC(=O)OCOCC#N + methane (C) = ethane (CC) + N#CCOCOC=O", "type": "exchange of groups with methane", "delta_h_kj_per_mol": 49.1, "gibbs_energy_of_reaction_kj_per_mol": 44.9}
{"reaction": "CC(=O)OCOCC#N + chlorine (ClCl) = CC(=O)OCOC(Cl)C#N + hydrogen chloride (Cl)", "type": "chlorination of a saturated carbon", "delta_h_kj_per_mol": -105.6, "gibbs_energy_of_reaction_kj_per_mol": -103.2}
{"reaction": "CC(=O)OCOCC#N + water (O) = CC(=O)OCOCC(N)=O", "type": "addition of water to the C≡N bond", "delta_h_kj_per_mol": -89.2, "gibbs_energy_of_reaction_kj_per_mol": -45.5}
{"reaction": "CC(=O)OCOCC#N + water (O) = acetic acid (CC(=O)O) + N#CCOCO", "type": "hydrolysis of the C(=O)-O bond", "delta_h_kj_per_mol": 5.0, "gibbs_energy_of_reaction_kj_per_mol": -4.6}